Calculated isomers of C13H15NO2 (gas phase, 298.15 K, from a machine-learned potential, ±1.1 kJ/mol)

isomer	ΔH relative to the lowest isomer listed (kJ/mol)
O=C(Cc1ccccc1)O/N=C/C1CCC1	0
O=C(Cc1ccccc1)O/N=C\C1CCC1	1